Computed reaction enthalpies from bond strengths (gas phase, 298.15 K, bond dissociation enthalpies in kJ/mol, machine-learned potential, ±2 kJ/mol)

COCNC(=O)NCC(C)=O + hydrogen sulfide, S → CC(=O)CS + COCNC(N)=O: ΔH 1 kJ/mol
  broken: C-N in COCNC(=O)NCC(C)=O 363, S-H in hydrogen sulfide, S 380
  formed: C-S in CC(=O)CS 286, N-H in COCNC(N)=O 456

COCNC(=O)NCCl + ammonia, N → NNC(=O)NCCl + dimethyl ether, COC: ΔH 127 kJ/mol
  broken: N-C in COCNC(=O)NCCl 390, N-H in ammonia, N 449
  formed: N-N in NNC(=O)NCCl 310, C-H in dimethyl ether, COC 402